Distorted molecules: calculated positions (Å) and forces (kcal/mol/Å, ±0.2); atoms in the order of the SMILES, hydrogens last

# O/C=C\CCl

Energy above the relaxed shape: 4.8 kcal/mol

| atom | x (Å) | y (Å) | z (Å) | Fx (kcal/mol/Å) | Fy (kcal/mol/Å) | Fz (kcal/mol/Å) |
| --- | --- | --- | --- | --- | --- | --- |
| O1 | 0.567 | 0.028 | -1.728 | 25.4 | 5.2 | 40.0 |
| C2 | 1.106 | 0.080 | -0.405 | -87.4 | -13.4 | -31.3 |
| C3 | 0.290 | -0.066 | 0.646 | 9.4 | -3.5 | -14.4 |
| C4 | -1.196 | -0.239 | 0.532 | 29.2 | 4.0 | 45.7 |
| Cl5 | -1.989 | 1.162 | 1.315 | -5.5 | 5.2 | 0.8 |
| H6 | 1.316 | 0.251 | -2.280 | -3.2 | -0.1 | -9.1 |
| H7 | 2.122 | 0.203 | -0.344 | 50.8 | 6.1 | 4.1 |
| H8 | 0.782 | -0.075 | 1.605 | -6.1 | 1.5 | 5.6 |
| H9 | -1.512 | -0.272 | -0.456 | -12.4 | -2.0 | -38.4 |
| H10 | -1.538 | -1.097 | 1.098 | -0.3 | -2.9 | -2.9 |

# CN(C)/C=N/OC(=O)Cc1ccc(N)cc1

Energy above the relaxed shape: 8.2 kcal/mol

| atom | x (Å) | y (Å) | z (Å) | Fx (kcal/mol/Å) | Fy (kcal/mol/Å) | Fz (kcal/mol/Å) |
| --- | --- | --- | --- | --- | --- | --- |
| C1 | 1.346 | -0.987 | 2.534 | 9.8 | 17.2 | 23.7 |
| N2 | 2.436 | -0.464 | 1.745 | 5.7 | 7.5 | -0.1 |
| C3 | 2.997 | 0.790 | 2.211 | 24.2 | -14.2 | 14.2 |
| C4 | 2.373 | -0.641 | 0.397 | -17.0 | -2.4 | 33.9 |
| N5 | 1.468 | -1.352 | -0.142 | -0.2 | -10.1 | -5.5 |
| O6 | 1.845 | -1.436 | -1.514 | -39.4 | -17.3 | -24.2 |
| C7 | 0.754 | -1.837 | -2.308 | 41.4 | 18.3 | -23.5 |
| O8 | 0.953 | -1.912 | -3.501 | -2.1 | -2.3 | 23.6 |
| C9 | -0.573 | -2.010 | -1.672 | -15.0 | -6.8 | -4.2 |
| C10 | -1.172 | -0.684 | -1.276 | -14.3 | 5.7 | 20.1 |
| C11 | -1.703 | -0.493 | 0.002 | -9.1 | 26.8 | 5.3 |
| C12 | -2.308 | 0.757 | 0.359 | 21.8 | -40.2 | -11.4 |
| C13 | -2.374 | 1.794 | -0.553 | -16.9 | 13.1 | 21.6 |
| N14 | -2.949 | 3.045 | -0.189 | 34.2 | -18.4 | -26.9 |
| C15 | -1.862 | 1.566 | -1.812 | -6.9 | 40.1 | -13.3 |
| C16 | -1.286 | 0.395 | -2.161 | 22.9 | -47.5 | -30.8 |
| H17 | 1.124 | -1.983 | 2.227 | -2.5 | -16.4 | -2.7 |
| H18 | 1.620 | -0.945 | 3.614 | -2.1 | -4.0 | -19.1 |
| H19 | 0.464 | -0.376 | 2.400 | -10.9 | 3.6 | -1.3 |
| H20 | 3.391 | 0.634 | 3.221 | -2.3 | -0.6 | -2.4 |
| H21 | 2.295 | 1.600 | 2.280 | -13.2 | 9.9 | -6.0 |
| H22 | 3.860 | 1.082 | 1.606 | -7.3 | -1.1 | -2.8 |
| H23 | 3.099 | -0.162 | -0.181 | 27.4 | 15.4 | -18.2 |
| H24 | -0.502 | -2.664 | -0.819 | 1.7 | -0.9 | 9.7 |
| H25 | -1.199 | -2.528 | -2.410 | 4.1 | 6.9 | 1.4 |
| H26 | -1.660 | -1.276 | 0.762 | 0.8 | 4.4 | -7.3 |
| H27 | -2.677 | 0.860 | 1.351 | -7.5 | 4.2 | 14.0 |
| H28 | -3.276 | 3.569 | -0.985 | -3.9 | 0.3 | 4.2 |
| H29 | -3.602 | 2.961 | 0.541 | -20.2 | 1.7 | 15.9 |
| H30 | -1.917 | 2.378 | -2.529 | 0.3 | -2.0 | -2.6 |
| H31 | -0.930 | 0.216 | -3.193 | -3.6 | 9.3 | 14.7 |

# O=C(CO)C[C@@H]1CO1

Energy above the relaxed shape: 143.3 kcal/mol

| atom | x (Å) | y (Å) | z (Å) | Fx (kcal/mol/Å) | Fy (kcal/mol/Å) | Fz (kcal/mol/Å) |
| --- | --- | --- | --- | --- | --- | --- |
| O1 | -0.163 | -2.219 | 0.971 | -24.8 | 160.2 | -81.5 |
| C2 | -0.393 | -0.944 | 0.400 | -152.5 | -403.9 | -88.3 |
| C3 | -1.446 | -0.892 | -1.003 | -68.5 | -81.6 | 198.6 |
| O4 | -1.726 | -2.225 | -1.331 | -79.0 | 139.3 | -114.6 |
| C5 | -0.036 | 0.123 | 0.941 | 40.3 | 269.3 | 142.8 |
| C6 | 1.227 | 0.416 | 0.295 | -42.0 | 57.0 | 4.6 |
| C7 | 1.557 | 1.742 | 0.126 | 34.9 | 249.2 | 59.7 |
| O8 | 1.217 | 1.086 | -0.953 | -30.7 | -45.2 | -78.7 |
| H9 | -0.977 | -0.247 | -1.568 | 50.7 | 60.1 | -94.6 |
| H10 | -2.519 | -0.303 | -0.535 | 71.7 | -39.5 | -30.3 |
| H11 | -1.327 | -2.855 | -0.883 | 80.3 | -88.3 | 92.6 |
| H12 | -0.630 | 1.116 | 0.788 | 8.1 | -46.9 | -3.2 |
| H13 | 0.104 | 0.094 | 2.037 | 4.8 | -7.3 | -9.9 |
| H14 | 2.016 | -0.108 | 0.440 | 103.3 | -100.0 | 16.7 |
| H15 | 0.855 | 2.751 | 0.473 | 20.3 | -73.5 | -15.7 |
| H16 | 2.541 | 2.347 | 0.130 | -16.9 | -49.0 | 1.8 |